**Geometry (calculated, isolated molecules, Å, at the energy minimum)**

21
C6H12N2S
H 1.0431 -0.7245 2.2126
H -1.7948 0.7030 -0.3763
H 0.8172 -0.4978 -1.3811
C -0.9023 0.0918 -0.2382
H 2.2720 1.0529 -0.3849
H -1.1494 -1.9522 -0.9585
N 0.6345 -0.7178 1.2890
H -0.5440 0.0410 -2.3528
H -0.7553 -2.2087 1.9346
S 0.6669 2.0139 1.1231
H -2.2543 -1.5160 0.3350
H 0.3794 -2.7196 0.6827
N 0.6725 1.5465 -1.5914
C -0.2220 -1.8837 1.0355
C -0.2181 0.4436 1.0851
C -1.2351 -1.3936 -0.0266
H 2.0411 2.7942 -0.6318
H -0.0207 2.2780 -1.6941
H -0.9878 0.5527 1.8623
C 0.0249 0.2506 -1.4459
C 1.5322 1.8455 -0.4784

Structure: C1C[C@@H]2CNCS[C@@H]2N1

21
C6H12N2S
C 0.3272 0.9797 -2.2191
H 0.1853 -1.1720 -1.9092
H -1.8313 -0.7918 1.9691
H 0.9844 -0.4558 2.6201
H -1.1776 0.0097 3.4023
H -0.2309 -1.9881 0.4525
C 0.5405 -1.3039 0.8195
C -0.6881 0.6818 -0.1108
H -0.2531 0.7954 -3.1243
C 0.8139 -0.3383 -1.5887
H -1.5129 -0.0199 -0.3129
H -1.3564 2.0008 -1.5321
N 0.2144 -0.9640 2.2041
C 0.6163 -0.0938 -0.0962
H 1.3896 0.5898 0.2661
H 1.4824 -1.8524 0.8198
H 1.1661 1.6214 -2.4867
H 1.8429 -0.5721 -1.8539
C -0.9982 -0.2006 2.3513
N -0.4842 1.6449 -1.1713
S -1.0303 1.4292 1.5003

Structure: C1C[C@@H]2CNCS[C@H]2N1

33
C13H14BrNO4
C -1.3394 -1.6273 0.6802
C -3.7259 -1.7094 -0.1633
C -2.6417 -2.3867 0.6607
O 1.2584 0.8120 -2.0243
H -4.1180 -0.8414 0.3758
O 3.4613 -0.2247 1.3079
C -0.3581 -1.9963 1.6023
H -0.5693 -2.7983 2.2974
C 0.1679 0.0266 -0.1584
H -3.9717 -0.7788 -2.0996
C 3.4794 3.6531 -0.1192
H -2.4477 -3.3802 0.2511
N 0.4358 1.0683 -1.1607
H 4.4178 4.2018 -0.1764
H 4.4077 1.6965 -0.2135
H 3.0443 3.6002 -1.1150
C 3.7333 2.2698 0.4199
C 1.1533 -0.3278 0.7540
H -1.6056 0.0686 -2.2041
C 2.4878 0.3287 0.8628
O -0.2174 2.0972 -1.0819
C -1.0770 -0.5975 -0.2289
H -4.5550 -2.3941 -0.3326
Br -2.4878 -2.6826 -2.5545
H 4.1409 2.2816 1.4289
O 2.4593 1.5944 0.4467
H 1.6328 -1.6547 2.3486
H -2.9862 -2.5310 1.6851
C -3.1829 -1.1940 -1.4804
C 0.8712 -1.3653 1.6394
H 2.7969 4.1989 0.5287
C -2.0932 -0.1656 -1.2585
H -2.5711 0.7579 -0.9182

Structure: CCOC(=O)c1ccc2c(c1[N+](=O)[O-])C[C@@H](Br)CC2

39
C15H18F3NO2
C 0.3477 -1.5042 -0.9229
H 1.3599 4.1785 2.2815
H -0.0297 5.2486 2.2097
H -2.3245 -1.2259 -0.2484
O -3.3654 -2.2227 1.6005
H 2.7571 -3.2950 -2.4694
C -0.2827 -3.8240 -1.0798
F -1.2243 -5.4681 0.3436
C -1.8012 -2.1234 0.0666
H -1.4986 3.3448 1.6260
H 1.3357 3.3772 -1.4102
H 2.2548 -0.9889 -1.7769
H 1.3099 5.3543 0.1039
F -2.5118 -4.6180 -1.1651
H 1.1334 -5.1044 -2.0543
H -0.6150 1.0302 1.6068
C 0.2916 2.0446 -0.0662
C 1.1978 3.2445 -0.3345
C -0.5789 -2.5272 -0.6491
H -0.6737 2.2236 -0.5529
C 0.0534 1.8730 1.4319
C 1.5449 -1.7754 -1.5759
H -3.5693 -2.8094 2.3321
C 0.3987 4.3403 1.7839
C 0.8942 0.8018 -0.6826
C -0.5106 3.1465 2.0525
N -2.2001 -2.7898 1.0765
H 2.1871 3.0440 0.0920
H 1.0089 1.6289 1.9108
C -1.2518 -4.9683 -0.8936
C 1.8262 -3.0797 -1.9651
C 0.6343 4.5179 0.2881
H 1.0712 0.9466 -1.7528
C 0.9206 -4.0997 -1.7267
H -0.6525 3.0082 3.1250
H -0.3147 4.7629 -0.1982
H 1.8485 0.5651 -0.1995
O -0.0162 -0.2739 -0.4881
F -0.9550 -5.9836 -1.7193

Structure: O/N=C/c1c(OCC2CCCCC2)cccc1C(F)(F)F

39
C15H18F3NO2
H 2.9309 1.0234 -3.2503
C -1.6136 -3.1092 1.9920
C -1.1236 -4.4035 2.5828
F -0.4961 -5.1583 1.6658
H -0.5731 2.9523 -2.1187
C 0.1821 3.0783 -1.3346
C -2.5260 -0.7244 0.9071
H 0.5428 0.6837 -2.6879
C -0.6475 0.9982 -0.2566
H -2.8931 0.1963 0.4819
C 0.5752 1.7022 -0.8013
H -0.2793 3.6705 -0.5407
H 2.1011 4.0168 -1.1122
H 1.5650 -0.0860 -1.4815
C 1.3843 3.8167 -1.9142
H -3.6639 -3.5081 2.4782
C 2.4675 1.6196 -2.4633
C -2.9721 -2.8133 2.0300
C -0.6924 -2.2248 1.4300
H -4.4699 -1.3755 1.5141
H 1.3772 2.8595 -3.8382
C -1.1658 -1.0273 0.8723
O -0.2305 -0.2397 0.3027
H 1.1175 -3.3493 0.7801
H 2.9394 3.5191 -3.3836
C 1.2650 0.8800 -1.8867
C -3.4172 -1.6174 1.4888
C 0.7592 -2.5239 1.3800
H 3.2193 1.7464 -1.6785
O 1.1638 -0.8703 2.7954
F -2.1215 -5.1424 3.0737
H -1.3694 0.8171 -1.0613
H 1.9542 -0.5224 3.2137
C 2.0668 2.9899 -2.9984
H 1.0735 4.7845 -2.3100
N 1.6789 -1.8985 2.0064
F -0.2549 -4.2033 3.5790
H 1.2767 1.8369 0.0294
H -1.1302 1.6062 0.5147

Structure: O/N=C\c1c(OCC2CCCCC2)cccc1C(F)(F)F

25
C7H13O3PS
H -1.6176 2.2825 -1.2407
H 0.9376 0.8278 1.6848
H 2.6896 -1.8876 -1.9628
H 1.6865 -4.1395 -1.2678
S 0.3111 -2.3043 -1.9208
O 2.3754 -1.0009 0.4656
H 1.7164 -0.5336 -2.6479
H -2.2329 3.0758 2.7107
H -2.7551 3.0242 -0.1109
C 1.7842 -0.5798 -0.5024
C 0.2135 0.9244 0.8723
H 1.2051 -3.1336 0.1391
C 0.8786 -3.5818 -0.7971
O 0.8904 1.4119 -1.3905
H -0.4958 0.0967 0.9876
P -0.6391 2.5612 0.9598
H -2.4700 1.2712 -0.0566
H -2.1093 1.3191 2.5024
C 1.8095 -1.2605 -1.8450
H 0.0213 -4.2298 -0.6329
C -2.0037 2.2433 -0.2247
O -0.7385 -1.5433 -1.1935
H -0.8400 2.2172 3.3619
C 0.9260 0.6877 -0.4211
C -1.5433 2.2518 2.5305

Structure: CP(C)CC(=O)C(=O)C[S@@](C)=O